# Electron affinities of radicals, calculated (isolated molecules, 298.15 K, from a machine-learned potential, ±2 kJ/mol)

radical	anion	electron affinity (kJ/mol)
[O]OCC(O)CC1CC1	[O-]OCC(O)CC1CC1	199
[O]C(COO)CC1CC1	[O-]C(COO)CC1CC1	282
[O]c1cocc1C(=O)O	O=C(O)c1cocc1[O-]	292
[O]C(=O)c1cocc1O	O=C([O-])c1cocc1O	413